Reaction energies, computed (isolated molecules, 298.15 K, ±0.8 kcal/mol)

reaction,heat of reaction (kcal/mol),Gibbs energy of reaction (kcal/mol)
c1ccc(ON2CC2C2CCC2)cc1 + [H][H] → CCCCC1CN1Oc1ccccc1,-33.9,-26.9
c1ccc(ON2CC2C2CCC2)cc1 + O[N+](=O)[O-] → O=[N+]([O-])c1ccc(ON2CC2C2CCC2)cc1 + O,-32.1,-30.5
c1ccc(ON2CC2C2CCC2)cc1 + ClCl → ClC1CCC1C1CN1Oc1ccccc1 + Cl,-32.7,-31.8
c1ccc(ON2CC2C2CCC2)cc1 + O[N+](=O)[O-] → O=[N+]([O-])c1ccccc1ON1CC1C1CCC1 + O,-25.8,-24.0
c1ccc(ON2CC2C2CCC2)cc1 + [H][H] → CCC(C)C1CN1Oc1ccccc1,-35.2,-27.9
c1ccc(ON2CC2C2CCC2)cc1 + ClCl → Clc1ccccc1ON1CC1C1CCC1 + Cl,-28.0,-27.3
c1ccc(ON2CC2C2CCC2)cc1 + ClCl → ClC1CC(C2CN2Oc2ccccc2)C1 + Cl,-32.2,-31.1
c1ccc(ON2CC2C2CCC2)cc1 + ClCl → Clc1ccc(ON2CC2C2CCC2)cc1 + Cl,-29.2,-28.7
C=CCS(=O)(=O)NCC=O + O → O=CCNS(=O)(=O)CCCO,-10.1,1.9
C=CCS(=O)(=O)NCC=O + O → CC(O)CS(=O)(=O)NCC=O,-14.1,-2.2
C=CCS(=O)(=O)NCC=O + Cl → O=CCNS(=O)(=O)CCCCl,-15.3,-3.9
C=CCS(=O)(=O)NCC=O + ClCl → C=CC(Cl)S(=O)(=O)NCC=O + Cl,-24.8,-24.2
C=CCS(=O)(=O)NCC=O + OO → C=CCS(=O)(=O)NCC(=O)O + O,-87.7,-86.4
C=CCS(=O)(=O)NCC=O + [H][H] → C=CCS(=O)(=O)NCCO,-18.8,-9.3
C=CCS(=O)(=O)NCC=O + C=CC=C → O=CCNS(=O)(=O)CC1CC=CCC1,-39.1,-23.6
C=CCS(=O)(=O)NCC=O + CN → C=CCS(=O)(=O)NCC=NC + O,-4.7,-3.5